Bond dissociation enthalpies of CC(N=O)N(C)C (computed, isolated molecules, 298.15 K, some bonds left out, ±0.4 kcal/mol)

bond: radicals formed | bond dissociation enthalpy (kcal/mol)
C-C: [CH3] + CN(C)[CH]N=O | 57.0
C-N: C[CH]N(C)C + [N]=O | 33.9
C-N: C[CH]N=O + C[N]C | 49.6
C-H: C[C](N=O)N(C)C + [H] | 65.3
C-H: [CH2]N(C)C(C)N=O + [H] | 91.8